**Enthalpies of homolysis (computed, isolated molecules, 298.15 K, machine-learned potential, ±2 kJ/mol)**

C#CC1CC(C=C)CO1:

| bond | radicals formed | enthalpy of homolysis (kJ/mol) |
| --- | --- | --- |
| C-C | [C]#C + C=CC1C[CH]OC1 | 492.8 |
| C-C | C#CC1C[CH]CO1 + [CH]=C (vinyl radical) | 413.3 |
| C-H | [C]#CC1CC(C=C)CO1 + [H] (hydrogen atom) | 555.1 |
| C-H | C#C[C]1CC(C=C)CO1 + [H] (hydrogen atom) | 344.3 |
| C-H | C#CC1[CH]C(C=C)CO1 + [H] (hydrogen atom) | 418.6 |
| C-H | C#CC1C[C](C=C)CO1 + [H] (hydrogen atom) | 348.0 |
| C-H | C#CC1CC([C]=C)CO1 + [H] (hydrogen atom) | 453.9 |
| C-H | [CH]=CC1COC(C#C)C1 + [H] (hydrogen atom) | 466.2 |
| C-H | C#CC1CC(C=C)[CH]O1 + [H] (hydrogen atom) | 393.7 |

C#CC1CC(C=O)CO1:

| bond | radicals formed | enthalpy of homolysis (kJ/mol) |
| --- | --- | --- |
| C-C | [C]#C + O=CC1C[CH]OC1 | 495.0 |
| C-C | C#CC1C[CH]CO1 + [CH]=O (formyl radical) | 339.3 |
| C-H | [C]#CC1CC(C=O)CO1 + [H] (hydrogen atom) | 555.3 |
| C-H | C#C[C]1CC(C=O)CO1 + [H] (hydrogen atom) | 349.3 |
| C-H | C#CC1[CH]C(C=O)CO1 + [H] (hydrogen atom) | 416.0 |
| C-H | C#CC1C[C](C=O)CO1 + [H] (hydrogen atom) | 367.8 |
| C-H | C#CC1CC([C]=O)CO1 + [H] (hydrogen atom) | 375.3 |
| C-H | C#CC1CC(C=O)[CH]O1 + [H] (hydrogen atom) | 391.0 |

C#CC1CC(CO)CO1:

| bond | radicals formed | enthalpy of homolysis (kJ/mol) |
| --- | --- | --- |
| C-C | [C]#C + OCC1C[CH]OC1 | 495.6 |
| C-C | C#CC1C[CH]CO1 + [CH2]O | 358.3 |
| C-O | C#CC1CC([CH2])CO1 + [OH] (hydroxyl radical) | 397.5 |
| C-H | [C]#CC1CC(CO)CO1 + [H] (hydrogen atom) | 555.6 |
| C-H | C#C[C]1CC(CO)CO1 + [H] (hydrogen atom) | 346.2 |
| C-H | C#CC1[CH]C(CO)CO1 + [H] (hydrogen atom) | 418.3 |
| C-H | C#CC1C[C](CO)CO1 + [H] (hydrogen atom) | 412.9 |
| C-H | C#CC1CC([CH]O)CO1 + [H] (hydrogen atom) | 394.4 |
| O-H | C#CC1CC(C[O])CO1 + [H] (hydrogen atom) | 442.3 |
| C-H | C#CC1CC(CO)[CH]O1 + [H] (hydrogen atom) | 393.8 |

C#CC1CC(Cl)CO1:

| bond | radicals formed | enthalpy of homolysis (kJ/mol) |
| --- | --- | --- |
| C-C | [C]#C + ClC1C[CH]OC1 | 492.7 |
| C-Cl | C#CC1C[CH]CO1 + [Cl] (chlorine atom) | 344.9 |
| C-H | [C]#CC1CC(Cl)CO1 + [H] (hydrogen atom) | 556.5 |
| C-H | C#C[C]1CC(Cl)CO1 + [H] (hydrogen atom) | 347.0 |
| C-H | C#CC1[CH]C(Cl)CO1 + [H] (hydrogen atom) | 412.8 |
| C-H | C#CC1C[C](Cl)CO1 + [H] (hydrogen atom) | 403.4 |
| C-H | C#CC1CC(Cl)[CH]O1 + [H] (hydrogen atom) | 380.6 |

C#CC1CC(F)CO1:

| bond | radicals formed | enthalpy of homolysis (kJ/mol) |
| --- | --- | --- |
| C-C | [C]#C + FC1C[CH]OC1 | 493.5 |
| C-F | C#CC1C[CH]CO1 + [F] (fluorine atom) | 469.7 |
| C-H | [C]#CC1CC(F)CO1 + [H] (hydrogen atom) | 555.6 |
| C-H | C#C[C]1CC(F)CO1 + [H] (hydrogen atom) | 346.6 |
| C-H | C#CC1[CH]C(F)CO1 + [H] (hydrogen atom) | 420.4 |
| C-H | C#CC1C[C](F)CO1 + [H] (hydrogen atom) | 420.3 |
| C-H | C#CC1CC(F)[CH]O1 + [H] (hydrogen atom) | 387.5 |

C#CC1CC(N)CO1:

| bond | radicals formed | enthalpy of homolysis (kJ/mol) |
| --- | --- | --- |
| C-C | [C]#C + NC1C[CH]OC1 | 492.2 |
| C-N | C#CC1C[CH]CO1 + [NH2] (amino radical) | 355.5 |
| C-H | [C]#CC1CC(N)CO1 + [H] (hydrogen atom) | 554.1 |
| C-H | C#C[C]1CC(N)CO1 + [H] (hydrogen atom) | 346.6 |
| C-H | C#CC1[CH]C(N)CO1 + [H] (hydrogen atom) | 416.4 |
| C-H | C#CC1C[C](N)CO1 + [H] (hydrogen atom) | 386.9 |
| N-H | C#CC1CC([NH])CO1 + [H] (hydrogen atom) | 420.5 |
| C-H | C#CC1CC(N)[CH]O1 + [H] (hydrogen atom) | 393.7 |

C#CC1CC(OC)CO1:

| bond | radicals formed | enthalpy of homolysis (kJ/mol) |
| --- | --- | --- |
| C-C | [C]#C + COC1C[CH]OC1 | 495.1 |
| C-O | C#CC1C[CH]CO1 + C[O] (methoxy radical) | 354.2 |
| C-O | C#CC1CC([O])CO1 + [CH3] (methyl radical) | 350.3 |
| C-H | [C]#CC1CC(OC)CO1 + [H] (hydrogen atom) | 555.8 |
| C-H | C#C[C]1CC(OC)CO1 + [H] (hydrogen atom) | 346.3 |
| C-H | C#CC1[CH]C(OC)CO1 + [H] (hydrogen atom) | 421.8 |
| C-H | C#CC1C[C](OC)CO1 + [H] (hydrogen atom) | 401.4 |
| C-H | C#CC1CC(O[CH2])CO1 + [H] (hydrogen atom) | 402.2 |
| C-H | C#CC1CC(OC)[CH]O1 + [H] (hydrogen atom) | 393.4 |

C#CC1CC(S)CO1:

| bond | radicals formed | enthalpy of homolysis (kJ/mol) |
| --- | --- | --- |
| C-C | [C]#C + SC1C[CH]OC1 | 491.9 |
| C-S | C#CC1C[CH]CO1 + [SH] (sulfanyl radical) | 303.4 |
| C-H | [C]#CC1CC(S)CO1 + [H] (hydrogen atom) | 555.3 |
| C-H | C#C[C]1CC(S)CO1 + [H] (hydrogen atom) | 346.9 |
| C-H | C#CC1[CH]C(S)CO1 + [H] (hydrogen atom) | 410.2 |
| C-H | C#CC1C[C](S)CO1 + [H] (hydrogen atom) | 389.3 |
| S-H | C#CC1CC([S])CO1 + [H] (hydrogen atom) | 368.7 |
| C-H | C#CC1CC(S)[CH]O1 + [H] (hydrogen atom) | 388.8 |